# Calculated electron affinities of radicals (isolated molecules, 298.15 K, from a machine-learned potential, ±1.9 kJ/mol)

radical: anion | electron affinity (kJ/mol)
O=[N+]([O-])C1=NN=N[N]1: O=[N+]([O-])c1nnn[n-]1 | 501.0